Isomers, computed (isolated molecules, 298.15 K):

C7H15BrO2 (±1.9 kJ/mol):

isomer: relative enthalpy (kJ/mol)
COCCC[C@H](Br)CCO: 36.3
OCCCC[C@H](Br)CCO: 0.0

C11H20N2O2 (±1 kJ/mol):

CN(C)[C@]1(C#N)CCC[C@@H](CCO)CO1: 9.2
CN(C)[C@]1(C#N)CCC[C@H](CCO)CO1: 0.0

C12H16O3 (±3 kJ/mol):

c1ccc(OCOCOCC2CC2)cc1: 229.7
CC(C)COC(=O)OCc1ccccc1: 3.7
CCCOC(=O)OCc1ccc(C)cc1: 0.0

C6H8O4 (±0.8 kJ/mol):

O=C(O)C[C@H]1C[C@@H]1C(=O)O: 2.9
O=C(O)C[C@H]1C[C@H]1C(=O)O: 0.0

C8H12N4O2S (±1 kJ/mol):

NC[C@H](C(=O)O)[C@H]1Cc2nsnc2[C@H]1N: 7.0
NC[C@H](C(=O)O)[C@@H]1Cc2nsnc2[C@@H]1N: 5.8
NC[C@H](C(=O)O)[C@@H]1Cc2nsnc2[C@H]1N: 0.1
NC[C@H](C(=O)O)[C@H]1Cc2nsnc2[C@@H]1N: 0.0

C11H16N4O (±1.1 kJ/mol):

ON/C=C\c1ccc(N[C@H]2CCCN2)nc1: 0.7
ON/C=C/c1ccc(N[C@H]2CCCN2)nc1: 0.0

C11H12F3N3O4S (±4 kJ/mol):

C#Cc1nccc([C@](N)(OCC)S(=O)(=O)COC(F)(F)F)n1: 296.9
COC(=O)c1cnc(/C=C\[C@]2(S(N)(=O)=O)C[C@@H]2C(F)(F)F)[nH]1: 90.6
CC(=O)[C@H]1[C@H](C(=O)N(C)c2nsc(O)n2)OC[C@@H]1C(F)(F)F: 0.0

C12H14N2 (±1 kJ/mol):

C#CCCN(C)/C=C\c1ccncc1: 19.1
C#CCCN(C)/C=C/c1ccncc1: 0.0